**Conformers (computed, isolated molecules, atoms numbered as in the SMILES, hydrogens last, ±0.1 kcal/mol)**

CC(=O)NCC(=O)N(C)C[N+](=O)[O-]:

conformer,shape,energy above the lowest (kcal/mol)
1,C1-C2-N4-C5 -180°; C2-N4-C5-C6 -176°; N4-C5-C6-O7 0°; C5-C6-N8-C9 13°; C6-N8-C10-N11 -81°,0.00
2,C1-C2-N4-C5 -177°; C2-N4-C5-C6 179°; N4-C5-C6-O7 -1°; C5-C6-N8-C9 12°; C6-N8-C10-N11 -84°,0.02
3,C1-C2-N4-C5 174°; C2-N4-C5-C6 -165°; N4-C5-C6-O7 -1°; C5-C6-N8-C9 12°; C6-N8-C10-N11 -83°,0.20
4,C1-C2-N4-C5 172°; C2-N4-C5-C6 -105°; N4-C5-C6-O7 -89°; C5-C6-N8-C9 -176°; C6-N8-C10-N11 -89°,0.32

CC(=O)NCC(=O)N(C)C[Si](C)(C)C:

conformer,shape,energy above the lowest (kcal/mol)
1,C1-C2-N4-C5 179°; C2-N4-C5-C6 -178°; N4-C5-C6-O7 0°; C5-C6-N8-C9 -6°; C6-N8-C10-Si11 -93°,0.00
2,C1-C2-N4-C5 178°; C2-N4-C5-C6 -179°; N4-C5-C6-O7 -1°; C5-C6-N8-C9 -5°; C6-N8-C10-Si11 -92°,0.01
3,C1-C2-N4-C5 -175°; C2-N4-C5-C6 172°; N4-C5-C6-O7 2°; C5-C6-N8-C9 8°; C6-N8-C10-Si11 -90°,0.30
4,C1-C2-N4-C5 179°; C2-N4-C5-C6 -171°; N4-C5-C6-O7 -7°; C5-C6-N8-C9 175°; C6-N8-C10-Si11 -99°,0.64
5,C1-C2-N4-C5 165°; C2-N4-C5-C6 -94°; N4-C5-C6-O7 -19°; C5-C6-N8-C9 -5°; C6-N8-C10-Si11 89°,1.75

CC(=O)NCC(=O)N(C)Cc1ccc(C)cc1:

conformer,shape,energy above the lowest (kcal/mol)
1,C1-C2-N4-C5 179°; C2-N4-C5-C6 -177°; N4-C5-C6-O7 1°; C5-C6-N8-C9 -9°; C6-N8-C10-C11 99°,0.00
2,C1-C2-N4-C5 -178°; C2-N4-C5-C6 177°; N4-C5-C6-O7 -1°; C5-C6-N8-C9 10°; C6-N8-C10-C11 -96°,0.02
3,C1-C2-N4-C5 176°; C2-N4-C5-C6 -171°; N4-C5-C6-O7 1°; C5-C6-N8-C9 -9°; C6-N8-C10-C11 97°,0.03
4,C1-C2-N4-C5 178°; C2-N4-C5-C6 -175°; N4-C5-C6-O7 3°; C5-C6-N8-C9 177°; C6-N8-C10-C11 96°,0.44
5,C1-C2-N4-C5 180°; C2-N4-C5-C6 -180°; N4-C5-C6-O7 1°; C5-C6-N8-C9 178°; C6-N8-C10-C11 101°,0.46

CC(=O)NCN(C)C(=O)CBr:

conformer,shape,energy above the lowest (kcal/mol)
1,C1-C2-N4-C5 176°; C2-N4-C5-N6 -80°; N4-C5-N6-C7 106°; C5-N6-C8-O9 0°; N6-C8-C10-Br11 -83°,0.00
2,C1-C2-N4-C5 175°; C2-N4-C5-N6 -81°; N4-C5-N6-C7 100°; C5-N6-C8-O9 -5°; N6-C8-C10-Br11 -78°,0.04
3,C1-C2-N4-C5 176°; C2-N4-C5-N6 -78°; N4-C5-N6-C7 111°; C5-N6-C8-O9 3°; N6-C8-C10-Br11 71°,0.10
4,C1-C2-N4-C5 175°; C2-N4-C5-N6 -77°; N4-C5-N6-C7 102°; C5-N6-C8-O9 -1°; N6-C8-C10-Br11 76°,0.29
5,C1-C2-N4-C5 176°; C2-N4-C5-N6 -79°; N4-C5-N6-C7 98°; C5-N6-C8-O9 -5°; N6-C8-C10-Br11 -179°,2.39

CC(=O)NCN(C)C(=O)CC(C)C:

conformer,shape,energy above the lowest (kcal/mol)
1,C1-C2-N4-C5 -174°; C2-N4-C5-N6 79°; N4-C5-N6-C7 -107°; C5-N6-C8-O9 -2°; N6-C8-C10-C11 -166°,0.00
2,C1-C2-N4-C5 176°; C2-N4-C5-N6 -82°; N4-C5-N6-C7 95°; C5-N6-C8-O9 -4°; N6-C8-C10-C11 170°,0.24
3,C1-C2-N4-C5 -175°; C2-N4-C5-N6 83°; N4-C5-N6-C7 -96°; C5-N6-C8-O9 3°; N6-C8-C10-C11 -76°,0.61
4,C1-C2-N4-C5 -173°; C2-N4-C5-N6 79°; N4-C5-N6-C7 -109°; C5-N6-C8-O9 -2°; N6-C8-C10-C11 -95°,1.85
5,C1-C2-N4-C5 171°; C2-N4-C5-N6 -80°; N4-C5-N6-C7 103°; C5-N6-C8-O9 -2°; N6-C8-C10-C11 176°,1.89

CC(=O)NCN(C)C(=O)CC(N)=O:

conformer,shape,energy above the lowest (kcal/mol)
1,C1-C2-N4-C5 175°; C2-N4-C5-N6 -82°; N4-C5-N6-C7 103°; C5-N6-C8-O9 4°; N6-C8-C10-C11 -95°,0.00
2,C1-C2-N4-C5 -177°; C2-N4-C5-N6 80°; N4-C5-N6-C7 -104°; C5-N6-C8-O9 -3°; N6-C8-C10-C11 -160°; hydrogen bond N12-H···O9 1.90 Å,0.14
3,C1-C2-N4-C5 -175°; C2-N4-C5-N6 78°; N4-C5-N6-C7 -106°; C5-N6-C8-O9 -3°; N6-C8-C10-C11 -162°; hydrogen bond N12-H···O9 1.90 Å,0.14
4,C1-C2-N4-C5 164°; C2-N4-C5-N6 -80°; N4-C5-N6-C7 94°; C5-N6-C8-O9 -9°; N6-C8-C10-C11 -79°,2.44